# Deprotonation enthalpies (computed, gas phase, 298.15 K, ±0.6 kcal/mol)

## CSc1c[nH]c2cc(C(N)=O)ccc12

| ion formed | atom | deprotonation enthalpy (kcal/mol) |
| --- | --- | --- |
| CSc1c[n-]c2cc(C(N)=O)ccc12 | N | 335.9 |
| CSc1c[nH]c2cc(C([NH-])=O)ccc12 | N | 353.7 |

## NCOCC(N)=O

| ion formed | atom | deprotonation enthalpy (kcal/mol) |
| --- | --- | --- |
| [NH-]C(=O)COCN | N | 354.5 |
| [NH-]COCC(N)=O | N | 368.4 |
| NCO[CH-]C(N)=O | C | 374.6 |

## C=CC(NC(C)=O)OC=N

| ion formed | atom | deprotonation enthalpy (kcal/mol) |
| --- | --- | --- |
| C=CC([N-]C(C)=O)OC=N | N | 345.6 |
| C=CC(NC([CH2-])=O)OC=N | C | 363.9 |

## CC(=O)OCNC(=O)NCc1ccccc1

| ion formed | atom | deprotonation enthalpy (kcal/mol) |
| --- | --- | --- |
| CC(=O)OCNC(=O)[N-]Cc1ccccc1 | N | 351.4 |
| CC(=O)OC[N-]C(=O)NCc1ccccc1 | N | 351.4 |
| [CH2-]C(=O)OCNC(=O)NCc1ccccc1 | C | 353.9 |

## C=CCC(O)C(O)Cc1ccccc1

| ion formed | atom | deprotonation enthalpy (kcal/mol) |
| --- | --- | --- |
| C=CCC([O-])C(O)Cc1ccccc1 | O | 355.8 |
| C=CCC(O)C([O-])Cc1ccccc1 | O | 356.0 |

## COC(NC(=O)c1ccccc1)OC(C)=O

| ion formed | atom | deprotonation enthalpy (kcal/mol) |
| --- | --- | --- |
| COC([N-]C(=O)c1ccccc1)OC(C)=O | N | 341.1 |
| [CH2-]C(=O)OC(NC(=O)c1ccccc1)OC | C | 354.9 |

## CC(=O)OCCCCS

| ion formed | atom | deprotonation enthalpy (kcal/mol) |
| --- | --- | --- |
| CC(=O)OCCCC[S-] | S | 349.9 |
| [CH2-]C(=O)OCCCCS | C | 364.7 |